# Enthalpies of homolysis of C=CCNC(C)=O, computed (isolated molecules, 298.15 K, ±0.019 eV)

bond: radicals formed, enthalpy of homolysis (eV)
C-C: vinyl radical ([CH]=C) + [CH2]NC(C)=O, 4.063
C-N: allyl radical ([CH2]C=C) + CC([NH])=O, 3.493
C-N: C=CC[NH] + acetyl radical (C[C]=O), 4.180
C-C: C=CCN[C]=O + methyl radical ([CH3]), 3.824
C-H: [CH]=CCNC(C)=O + hydrogen atom ([H]), 4.815
C-H: C=[C]CNC(C)=O + hydrogen atom ([H]), 4.735
C-H: C=C[CH]NC(C)=O + hydrogen atom ([H]), 3.439
N-H: C=CC[N]C(C)=O + hydrogen atom ([H]), 4.665
C-H: [CH2]C(=O)NCC=C + hydrogen atom ([H]), 4.275